Geometry (calculated, gas phase, Å, at the energy minimum)

31
C12H16NOP
H 2.3200 -2.0510 2.4685
C 1.0534 -2.3706 0.7630
H 0.5877 -0.8111 3.7316
H -2.7215 -1.8509 -0.5294
H -0.4227 -2.5182 -0.7930
C -1.6924 0.4489 -1.4879
H 3.1982 2.3194 0.1385
P 1.0390 1.3789 -0.3919
C -2.5185 -1.1492 0.2781
H 1.0677 -0.3942 -2.0453
C -0.2358 2.2702 -1.3738
C 2.2842 2.7250 -0.2938
N -1.3472 1.7813 -1.7592
C 1.7878 0.3535 -1.7225
O -1.3928 -0.4568 -2.2331
H -3.3042 -1.2643 1.0257
H -0.0612 3.3226 -1.6071
H 1.8020 -2.9202 0.2086
H 2.5161 3.1484 -1.2715
H 2.6571 -0.1523 -1.3023
C -0.2008 -2.1536 0.2009
C 1.3452 -1.8841 2.0322
H -3.5949 0.5266 -0.5878
C -2.5788 0.2744 -0.2741
H 1.9260 3.5137 0.3663
C -1.1801 -1.4495 0.8999
C 0.3719 -1.1873 2.7413
H 2.0968 0.9542 -2.5774
H -2.2895 1.0036 0.4840
H -1.6335 -0.4319 2.7339
C -0.8794 -0.9754 2.1774

Structure: CP(C)/C=N\C(=O)CCc1ccccc1

18
C5H9ClNOP
H 0.2406 0.2564 -2.0416
H 0.5350 2.8967 -0.8993
C -0.0839 -0.0635 -1.0492
H -3.3754 -2.0882 -0.1454
H -3.0092 -1.5735 1.5198
Cl -3.4058 0.2464 0.0745
O -0.6567 -2.2369 0.9421
H 1.7316 -1.1412 1.1114
C -2.8217 -1.3832 0.4698
N -0.8883 -1.0486 -1.0079
H 1.9013 2.8495 0.2104
P 0.5516 0.8540 0.4171
C -1.3411 -1.5620 0.2080
H 2.6293 -0.3304 -0.1932
H 2.6663 0.3265 1.4546
H 1.9663 1.9198 -1.2963
C 1.3146 2.2563 -0.4893
C 2.0455 -0.1783 0.7147

Structure: CP(C)/C=N\C(=O)CCl